Conformers of CC(C)OC(=O)c1nncc(N)n1 (calculated, isolated molecules, atoms numbered as in the SMILES, hydrogens last, machine-learned potential, ±0.4 kJ/mol)

| conformer | shape | ΔE (kJ/mol) |
| --- | --- | --- |
| 1 | C1-C2-O4-C5 -158°; C2-O4-C5-O6 1°; O4-C5-C7-N8 6°; C10-C11-N12-H22 16° | 0.00 |
| 2 | C1-C2-O4-C5 -81°; C2-O4-C5-O6 0°; O4-C5-C7-N8 -141°; C10-C11-N12-H22 169° | 2.20 |
| 3 | C1-C2-O4-C5 -156°; C2-O4-C5-O6 0°; O4-C5-C7-N8 173°; C10-C11-N12-H22 -169° | 3.55 |
| 4 | C1-C2-O4-C5 -64°; C2-O4-C5-O6 0°; O4-C5-C7-N8 -2°; C10-C11-N12-H22 -17° | 10.64 |
| 5 | C1-C2-O4-C5 65°; C2-O4-C5-O6 -1°; O4-C5-C7-N8 -179°; C10-C11-N12-H22 169° | 14.17 |